Computed forces (±0.009 eV/Å), one bond to hydrogen stretched or pressed. Atoms in the order of the SMILES, hydrogens last

molecule	bond	relaxed length (Å)	length (Å)	force on H, away from its neighbour (eV/Å)	energy above the relaxed shape (eV)
CP(C)/C=C/N=[N+]=[N-]	C3–H13	1.090	1.417	-4.492	0.996